## Computed proton affinities (isolated molecules, 298.15 K, from a machine-learned potential, ±0.5 kcal/mol)

### CS(=O)(=O)C1=CC1C1CC1

ion formed: atom | proton affinity (kcal/mol)
CS(=O)(=[OH+])C1=CC1C1CC1: O | 195.1

### CS(=O)(=O)C1=CC1N

CS(=O)(=O)C1=CC1[NH3+]: N | 216.1

### CS(=O)(=O)C1=CC1c1ccccc1

CS(=O)(=[OH+])C1=CC1c1ccccc1: O | 195.1

### CS(=O)(=O)C1C=C1

CS(=O)(=[OH+])C1C=C1: O | 196.4

### CS(=O)(=O)C1C=C1c1cccs1

CS(=O)(=[OH+])C1C=C1c1cccs1: O | 201.6

### CS(=O)C1=CC1

CS(=[OH+])C1=CC1: O | 210.2

### CS(=O)C1=CC1C(F)F

CS(=[OH+])C1=CC1C(F)F: O | 207.9

### CS(=O)C1C=C1C(F)(F)F

CS(=[OH+])C1C=C1C(F)(F)F: O | 210.2

### CSC1=CC1

C[SH+]C1=CC1: S | 189.8

### CSC1C=C1CCl

C[SH+]C1C=C1CCl: S | 207.4

### CSC1C=C1NC(C)=O

C[SH+]C1C=C1NC(C)=O: S | 214.5
CSC1C=C1NC(C)=[OH+]: O | 214.2

### CSC1C=C1[SiH3]

C[SH+]C1C=C1[SiH3]: S | 206.4